Effects of one substituent (computed, isolated molecules, 298.15 K, machine-learned potential, ±2 kJ/mol)

Addition of hydrogen cyanide to the carbonyl group with C#N:

substituent: molecule | product | reaction enthalpy (kJ/mol)
vinyl: C=CCC(=O)CC1CC1 | C=CCC(O)(C#N)CC1CC1 | -56.3
carboxy: O=C(O)CC(=O)CC1CC1 | N#CC(O)(CC(=O)O)CC1CC1 | -58.5
chloro: O=C(CCl)CC1CC1 | N#CC(O)(CCl)CC1CC1 | -56.4
fluoro: O=C(CF)CC1CC1 | N#CC(O)(CF)CC1CC1 | -53.5
azido: [N-]=[N+]=NCC(=O)CC1CC1 | N#CC(O)(CN=[N+]=[N-])CC1CC1 | -57.1
benzyl: O=C(CCc1ccccc1)CC1CC1 | N#CC(O)(CCc1ccccc1)CC1CC1 | -49.6
propynyl: CC#CCC(=O)CC1CC1 | CC#CCC(O)(C#N)CC1CC1 | -55.3
methoxycarbonyl: COC(=O)CC(=O)CC1CC1 | COC(=O)CC(O)(C#N)CC1CC1 | -61.1
dimethylamino: CN(C)CC(=O)CC1CC1 | CN(C)CC(O)(C#N)CC1CC1 | -57.7
cyclopropyl: O=C(CC1CC1)CC1CC1 | N#CC(O)(CC1CC1)CC1CC1 | -53.6
aminomethyl: NCCC(=O)CC1CC1 | N#CC(O)(CCN)CC1CC1 | -60.3
amino: NCC(=O)CC1CC1 | N#CC(O)(CN)CC1CC1 | -63.1
isopropyl: CC(C)CC(=O)CC1CC1 | CC(C)CC(O)(C#N)CC1CC1 | -46.2
methylsulfonyl: CS(=O)(=O)CC(=O)CC1CC1 | CS(=O)(=O)CC(O)(C#N)CC1CC1 | -52.0
trifluoromethyl: O=C(CC1CC1)CC(F)(F)F | N#CC(O)(CC1CC1)CC(F)(F)F | -47.1
mercapto: O=C(CS)CC1CC1 | N#CC(O)(CS)CC1CC1 | -52.3
methoxy: COCC(=O)CC1CC1 | COCC(O)(C#N)CC1CC1 | -59.8
H: CC(=O)CC1CC1 | CC(O)(C#N)CC1CC1 | -52.2
ethynyl: C#CCC(=O)CC1CC1 | C#CCC(O)(C#N)CC1CC1 | -53.3
acetoxy: CC(=O)OCC(=O)CC1CC1 | CC(=O)OCC(O)(C#N)CC1CC1 | -55.6
carbamoyl: NC(=O)CC(=O)CC1CC1 | N#CC(O)(CC(N)=O)CC1CC1 | -55.6
dimethoxyphosphoryl: COP(=O)(CC(=O)CC1CC1)OC | COP(=O)(CC(O)(C#N)CC1CC1)OC | -60.0
nitro: O=C(CC1CC1)C[N+](=O)[O-] | N#CC(O)(CC1CC1)C[N+](=O)[O-] | -53.9
hydroxy: O=C(CO)CC1CC1 | N#CC(O)(CO)CC1CC1 | -47.7
hydroperoxy: O=C(COO)CC1CC1 | N#CC(O)(COO)CC1CC1 | -46.4
acetamido: CC(=O)NCC(=O)CC1CC1 | CC(=O)NCC(O)(C#N)CC1CC1 | -57.8
methyl: CCC(=O)CC1CC1 | CCC(O)(C#N)CC1CC1 | -52.7
methylthio: CSCC(=O)CC1CC1 | CSCC(O)(C#N)CC1CC1 | -51.7
ethyl: CCCC(=O)CC1CC1 | CCCC(O)(C#N)CC1CC1 | -52.6
tert-butyl: CC(C)(C)CC(=O)CC1CC1 | CC(C)(C)CC(O)(C#N)CC1CC1 | -42.5
cyano: N#CCC(=O)CC1CC1 | N#CCC(O)(C#N)CC1CC1 | -50.0
phenyl: O=C(Cc1ccccc1)CC1CC1 | N#CC(O)(Cc1ccccc1)CC1CC1 | -53.4
4-methoxyphenyl: COc1ccc(CC(=O)CC2CC2)cc1 | COc1ccc(CC(O)(C#N)CC2CC2)cc1 | -53.1
hydroxymethyl: O=C(CCO)CC1CC1 | N#CC(O)(CCO)CC1CC1 | -40.7
bromo: O=C(CBr)CC1CC1 | N#CC(O)(CBr)CC1CC1 | -52.6

Bond dissociation enthalpy:

substituent: molecule | product | bond dissociation enthalpy (kJ/mol)
H: CC(N=O)c1ccccc1 | C[C](N=O)c1ccccc1 + [H] | 271.6
phenyl: O=NC(Cc1ccccc1)c1ccccc1 | O=N[C](Cc1ccccc1)c1ccccc1 + [H] | 274.4
isopropenyl: C=C(C)CC(N=O)c1ccccc1 | C=C(C)C[C](N=O)c1ccccc1 + [H] | 274.2
fluoromethyl: O=NC(CCF)c1ccccc1 | O=N[C](CCF)c1ccccc1 + [H] | 275.5
carboxymethyl: O=NC(CCC(=O)O)c1ccccc1 | O=N[C](CCC(=O)O)c1ccccc1 + [H] | 276.5
methylthio: CSCC(N=O)c1ccccc1 | CSC[C](N=O)c1ccccc1 + [H] | 269.4